A relaxed molecule: calculated positions (Å); atoms in the order of the SMILES, hydrogens last

# C[Si](C)(C)C/N=C/c1ccco1

atom x y z
C1 0.987 2.325 1.478
Si2 0.932 0.490 1.797
C3 2.020 0.040 3.248
C4 -0.822 -0.066 2.101
C5 1.584 -0.420 0.268
N6 0.728 -0.131 -0.861
C7 -0.032 -1.065 -1.274
C8 -0.978 -0.847 -2.351
C9 -1.322 0.236 -3.102
C10 -2.332 -0.211 -4.004
C11 -2.525 -1.527 -3.735
O12 -1.710 -1.935 -2.731
H13 0.547 2.884 2.305
H14 0.435 2.567 0.570
H15 2.013 2.671 1.347
H16 2.000 -1.033 3.442
H17 3.056 0.330 3.071
H18 1.686 0.546 4.155
H19 -0.878 -1.146 2.249
H20 -1.464 0.191 1.258
H21 -1.233 0.411 2.993
H22 2.589 -0.049 0.052
H23 1.657 -1.497 0.478
H24 -0.019 -2.074 -0.847
H25 -0.897 1.219 -3.008
H26 -2.847 0.367 -4.750
H27 -3.175 -2.277 -4.147

N6=C7 E: C5 and C8 on opposite sides